## Conformers (computed, gas phase, atoms numbered as in the SMILES, hydrogens last, ±0.004 eV)

### CC(=O)N/C=C/C=C\C=C/O

{"conformer": "1", "shape": "C1-C2-N4-C5 178°; C2-N4-C5-C6 179°; C5-C6-C7-C8 -176°; C7-C8-C9-C10 50°; C9-C10-O11-H22 1°", "relative_energy_ev": 0.000}
{"conformer": "2", "shape": "C1-C2-N4-C5 178°; C2-N4-C5-C6 -180°; C5-C6-C7-C8 -180°; C7-C8-C9-C10 -180°; C9-C10-O11-H22 0°", "relative_energy_ev": 0.013}
{"conformer": "3", "shape": "C1-C2-N4-C5 179°; C2-N4-C5-C6 -180°; C5-C6-C7-C8 -180°; C7-C8-C9-C10 -180°; C9-C10-O11-H22 -180°", "relative_energy_ev": 0.039}
{"conformer": "4", "shape": "C1-C2-N4-C5 0°; C2-N4-C5-C6 177°; C5-C6-C7-C8 -177°; C7-C8-C9-C10 50°; C9-C10-O11-H22 1°", "relative_energy_ev": 0.070}
{"conformer": "5", "shape": "C1-C2-N4-C5 0°; C2-N4-C5-C6 180°; C5-C6-C7-C8 180°; C7-C8-C9-C10 180°; C9-C10-O11-H22 0°", "relative_energy_ev": 0.070}

### CC(=O)N/C=C/C=C\C=C\O

{"conformer": "1", "shape": "C1-C2-N4-C5 178°; C2-N4-C5-C6 -180°; C5-C6-C7-C8 -180°; C7-C8-C9-C10 180°; C9-C10-O11-H22 0°", "relative_energy_ev": 0.000}
{"conformer": "2", "shape": "C1-C2-N4-C5 -178°; C2-N4-C5-C6 179°; C5-C6-C7-C8 180°; C7-C8-C9-C10 180°; C9-C10-O11-H22 -180°", "relative_energy_ev": 0.032}
{"conformer": "3", "shape": "C1-C2-N4-C5 -177°; C2-N4-C5-C6 -1°; C5-C6-C7-C8 180°; C7-C8-C9-C10 -179°; C9-C10-O11-H22 0°", "relative_energy_ev": 0.049}
{"conformer": "4", "shape": "C1-C2-N4-C5 0°; C2-N4-C5-C6 -179°; C5-C6-C7-C8 -180°; C7-C8-C9-C10 -180°; C9-C10-O11-H22 0°", "relative_energy_ev": 0.049}
{"conformer": "5", "shape": "C1-C2-N4-C5 -177°; C2-N4-C5-C6 -1°; C5-C6-C7-C8 179°; C7-C8-C9-C10 -179°; C9-C10-O11-H22 -180°", "relative_energy_ev": 0.117}

### OCC[C@@]12CCC[C@@H]1C2

{"conformer": "1", "shape": "H10-O1-C2-C3 179°; O1-C2-C3-C4 -68°; C2-C3-C4-C5 74°", "relative_energy_ev": 0.000}
{"conformer": "2", "shape": "H10-O1-C2-C3 -62°; O1-C2-C3-C4 -176°; C2-C3-C4-C5 -64°", "relative_energy_ev": 0.021}
{"conformer": "3", "shape": "H10-O1-C2-C3 65°; O1-C2-C3-C4 73°; C2-C3-C4-C5 -63°", "relative_energy_ev": 0.038}
{"conformer": "4", "shape": "H10-O1-C2-C3 60°; O1-C2-C3-C4 173°; C2-C3-C4-C5 178°", "relative_energy_ev": 0.057}
{"conformer": "5", "shape": "H10-O1-C2-C3 -51°; O1-C2-C3-C4 63°; C2-C3-C4-C5 67°", "relative_energy_ev": 0.111}

### CC(C)(C[Si](C)(C)C)[C@@H]1CC[C@@H](Br)[C@@H](Cl)[C@H]1Cl

{"conformer": "1", "shape": "C1-C2-C4-Si5 178°; C2-C4-Si5-C6 54°; C1-C2-C9-C10 80°; C2 on C9 equatorial; Br13 on C12 equatorial; Cl15 on C14 axial; Cl17 on C16 equatorial", "relative_energy_ev": 0.000}
{"conformer": "2", "shape": "C1-C2-C4-Si5 57°; C2-C4-Si5-C6 -87°; C1-C2-C9-C10 -158°; C2 on C9 equatorial; Br13 on C12 equatorial; Cl15 on C14 axial; Cl17 on C16 equatorial", "relative_energy_ev": 0.004}
{"conformer": "3", "shape": "C1-C2-C4-Si5 -47°; C2-C4-Si5-C6 -169°; C1-C2-C9-C10 -40°; C2 on C9 equatorial; Br13 on C12 equatorial; Cl15 on C14 axial; Cl17 on C16 equatorial", "relative_energy_ev": 0.013}
{"conformer": "4", "shape": "C1-C2-C4-Si5 -60°; C2-C4-Si5-C6 175°; C1-C2-C9-C10 -42°; C2 on C9 equatorial; Br13 on C12 equatorial; Cl15 on C14 axial; Cl17 on C16 equatorial", "relative_energy_ev": 0.030}
{"conformer": "5", "shape": "C1-C2-C4-Si5 -72°; C2-C4-Si5-C6 44°; C1-C2-C9-C10 82°; C2 on C9 equatorial; Br13 on C12 equatorial; Cl15 on C14 axial; Cl17 on C16 equatorial", "relative_energy_ev": 0.058}

### CC(C)(C[Si](C)(C)C)[C@@H]1CC[C@@H](Br)[C@H](Cl)[C@@H]1Cl

{"conformer": "1", "shape": "C1-C2-C4-Si5 -54°; C2-C4-Si5-C6 -167°; C1-C2-C9-C10 -73°; C2 on C9 equatorial; Br13 on C12 equatorial; Cl15 on C14 equatorial; Cl17 on C16 axial", "relative_energy_ev": 0.000}
{"conformer": "2", "shape": "C1-C2-C4-Si5 42°; C2-C4-Si5-C6 52°; C1-C2-C9-C10 166°; C2 on C9 equatorial; Br13 on C12 equatorial; Cl15 on C14 equatorial; Cl17 on C16 axial", "relative_energy_ev": 0.018}
{"conformer": "3", "shape": "C1-C2-C4-Si5 -175°; C2-C4-Si5-C6 76°; C1-C2-C9-C10 50°; C2 on C9 equatorial; Br13 on C12 equatorial; Cl15 on C14 equatorial; Cl17 on C16 axial", "relative_energy_ev": 0.020}
{"conformer": "4", "shape": "C1-C2-C4-Si5 45°; C2-C4-Si5-C6 168°; C1-C2-C9-C10 42°; C2 on C9 equatorial; Br13 on C12 equatorial; Cl15 on C14 equatorial; Cl17 on C16 axial", "relative_energy_ev": 0.026}
{"conformer": "5", "shape": "C1-C2-C4-Si5 74°; C2-C4-Si5-C6 -166°; C1-C2-C9-C10 45°; C2 on C9 equatorial; Br13 on C12 equatorial; Cl15 on C14 equatorial; Cl17 on C16 axial", "relative_energy_ev": 0.050}

### CC(C)(C[Si](C)(C)C)[C@@H]1CC[C@H](Br)[C@@H](Cl)[C@@H]1Cl

{"conformer": "1", "shape": "C1-C2-C4-Si5 -174°; C2-C4-Si5-C6 -165°; C1-C2-C9-C10 47°; C2 on C9 equatorial; Br13 on C12 axial; Cl15 on C14 axial; Cl17 on C16 axial", "relative_energy_ev": 0.000}
{"conformer": "2", "shape": "C1-C2-C4-Si5 -77°; C2-C4-Si5-C6 170°; C1-C2-C9-C10 -77°; C2 on C9 equatorial; Br13 on C12 axial; Cl15 on C14 axial; Cl17 on C16 axial", "relative_energy_ev": 0.016}
{"conformer": "3", "shape": "C1-C2-C4-Si5 45°; C2-C4-Si5-C6 167°; C1-C2-C9-C10 43°; C2 on C9 equatorial; Br13 on C12 axial; Cl15 on C14 axial; Cl17 on C16 axial", "relative_energy_ev": 0.030}
{"conformer": "4", "shape": "C1-C2-C4-Si5 63°; C2-C4-Si5-C6 -54°; C1-C2-C9-C10 168°; C2 on C9 equatorial; Br13 on C12 axial; Cl15 on C14 axial; Cl17 on C16 axial", "relative_energy_ev": 0.050}